One bond to hydrogen stretched or pressed, calculated positions (bohr) and forces (hartree/bohr, ±0.00018). Atoms in the order of the SMILES, hydrogens last

molecule                     bond    relaxed length (bohr)  length (bohr)  force on H, away from its neighbour (hartree/bohr)  energy above the relaxed shape (hartree)
CN(C)/C=C\[C@@H]([SiH3])C=O  C1–H10  2.058                  1.811          0.1244                                              0.0135

CN(C)/C=C\[C@@H]([SiH3])C=O

22
positions, forces
C -0.132 5.605 1.893 0.0847 -0.0778 0.0277
N -0.930 3.110 1.092 0.0008 -0.0021 0.0009
C -1.600 2.970 -1.554 0.0000 0.0000 0.0000
C 0.202 1.111 2.312 -0.0003 -0.0003 -0.0005
C 0.695 -1.289 1.602 -0.0001 -0.0004 0.0000
C 0.252 -2.585 -0.902 0.0005 0.0003 0.0001
Si 2.778 -5.063 -1.381 0.0000 0.0001 0.0001
C -2.315 -3.786 -0.998 0.0005 -0.0006 0.0015
O -3.731 -3.672 -2.786 -0.0009 0.0002 -0.0012
H -1.420 6.810 1.484 -0.0889 0.0823 -0.0284
H 1.629 6.196 0.979 0.0022 -0.0012 0.0006
H 0.153 5.622 3.929 0.0013 -0.0011 -0.0003
H -2.694 1.276 -1.942 0.0001 0.0004 0.0000
H 0.060 3.005 -2.795 -0.0001 0.0000 0.0000
H -2.770 4.599 -2.009 -0.0001 0.0000 -0.0002
H 0.714 1.592 4.235 0.0002 0.0000 0.0000
H 1.440 -2.456 3.112 0.0001 0.0001 0.0000
H 0.399 -1.313 -2.512 0.0001 0.0001 -0.0001
H 2.375 -6.416 -3.782 0.0000 -0.0001 -0.0001
H 5.257 -3.791 -1.396 -0.0001 -0.0001 0.0000
H 2.687 -6.882 0.736 -0.0001 0.0001 0.0000
H -2.874 -4.808 0.739 0.0001 0.0002 -0.0003